Computed conformers of C=C(C)CN(C=O)CP(C)C (isolated molecules, atoms numbered as in the SMILES, hydrogens last, ±0.004 eV):

| conformer | shape | relative energy (eV) |
| --- | --- | --- |
| 1 | C1-C2-C4-N5 -122°; C2-C4-N5-C6 -114°; C4-N5-C6-O7 180°; C4-N5-C8-P9 78°; N5-C8-P9-C10 -180° | 0.000 |
| 2 | C1-C2-C4-N5 11°; C2-C4-N5-C6 -99°; C4-N5-C6-O7 178°; C4-N5-C8-P9 79°; N5-C8-P9-C10 78° | 0.018 |
| 3 | C1-C2-C4-N5 -117°; C2-C4-N5-C6 -108°; C4-N5-C6-O7 -1°; C4-N5-C8-P9 73°; N5-C8-P9-C10 76° | 0.030 |
| 4 | C1-C2-C4-N5 124°; C2-C4-N5-C6 103°; C4-N5-C6-O7 -170°; C4-N5-C8-P9 -98°; N5-C8-P9-C10 49° | 0.033 |
| 5 | C1-C2-C4-N5 9°; C2-C4-N5-C6 -88°; C4-N5-C6-O7 169°; C4-N5-C8-P9 100°; N5-C8-P9-C10 -49° | 0.049 |